# Enthalpies of homolysis of NCC1(OCc2ccc(O)cc2)CCSc2cc(S)ccc21 (calculated, isolated molecules, 298.15 K, machine-learned potential, ±0.7 kcal/mol)

bond: radicals formed; enthalpy of homolysis (kcal/mol)
C-C: [CH2]N + Oc1ccc(CO[C]2CCSc3cc(S)ccc32)cc1; 66.9
C-O: NCC1([O])CCSc2cc(S)ccc21 + [CH2]c1ccc(O)cc1; 73.8
C-O: NC[C]1CCSc2cc(S)ccc21 + [O]Cc1ccc(O)cc1; 75.1
S-H: NCC1(OCc2ccc(O)cc2)CCSc2cc([S])ccc21 + [H]; 80.3
C-H: NCC1(O[CH]c2ccc(O)cc2)CCSc2cc(S)ccc21 + [H]; 84.0
O-H: NCC1(OCc2ccc([O])cc2)CCSc2cc(S)ccc21 + [H]; 87.4
C-S: NCC1(OCc2ccc(O)cc2)CCSc2c[c]ccc21 + [SH]; 88.0
C-N: [NH2] + [CH2]C1(OCc2ccc(O)cc2)CCSc2cc(S)ccc21; 88.9
C-H: NCC1(OCc2ccc(O)cc2)C[CH]Sc2cc(S)ccc21 + [H]; 91.5
C-H: N[CH]C1(OCc2ccc(O)cc2)CCSc2cc(S)ccc21 + [H]; 92.3
C-H: NCC1(OCc2ccc(O)cc2)[CH]CSc2cc(S)ccc21 + [H]; 99.0
C-C: [CH2]OC1(CN)CCSc2cc(S)ccc21 + Oc1cc[c]cc1; 100.5
N-H: [NH]CC1(OCc2ccc(O)cc2)CCSc2cc(S)ccc21 + [H]; 100.9
C-O: NCC1(OCc2cc[c]cc2)CCSc2cc(S)ccc21 + [OH]; 111.6
C-H: NCC1(OCc2ccc(O)cc2)CCSc2cc(S)c[c]c21 + [H]; 112.6
C-H: NCC1(OCc2[c]cc(O)cc2)CCSc2cc(S)ccc21 + [H]; 113.0
C-H: NCC1(OCc2ccc(O)cc2)CCSc2[c]c(S)ccc21 + [H]; 113.1
C-H: NCC1(OCc2ccc(O)cc2)CCSc2cc(S)[c]cc21 + [H]; 113.3
C-H: NCC1(OCc2c[c]c(O)cc2)CCSc2cc(S)ccc21 + [H]; 113.3